# Conformers, calculated (isolated molecules, atoms numbered as in the SMILES, hydrogens last, ±0.1 kcal/mol)

## C[Si](C)(C)C1(OC2CC2)CCCCC1

conformer	shape	energy above the lowest (kcal/mol)
1	C1-Si2-C5-O6 -82°; Si2-C5-O6-C7 53°; C5-O6-C7-C8 157°; Si2 on C5 equatorial; O6 on C5 axial	0.00
2	C1-Si2-C5-O6 52°; Si2-C5-O6-C7 -166°; C5-O6-C7-C8 97°; Si2 on C5 axial; O6 on C5 equatorial	1.56
3	C1-Si2-C5-O6 -94°; Si2-C5-O6-C7 70°; C5-O6-C7-C8 96°; Si2 on C5 axial; O6 on C5 equatorial	2.04
4	C1-Si2-C5-O6 58°; Si2-C5-O6-C7 141°; C5-O6-C7-C8 -83°; Si2 on C5 equatorial; O6 on C5 axial	2.56
5	C1-Si2-C5-O6 38°; Si2-C5-O6-C7 60°; C5-O6-C7-C8 93°	5.14

## C[Si](C)(C)[C@]1(O[C@H]2CCC[C@H](NC(=O)c3csnn3)C2)CCON1

conformer	shape	energy above the lowest (kcal/mol)
1	C1-Si2-C5-O6 60°; Si2-C5-O6-C7 -101°; C5-O6-C7-C8 150°; C10-C11-N12-C13 -64°; C11-N12-C13-O14 0°; O6 on C7 axial; N12 on C11 equatorial	0.00
2	C1-Si2-C5-O6 166°; Si2-C5-O6-C7 42°; C5-O6-C7-C8 76°; C10-C11-N12-C13 152°; C11-N12-C13-O14 -2°; O6 on C7 axial; N12 on C11 equatorial	0.71
3	C1-Si2-C5-O6 -63°; Si2-C5-O6-C7 -179°; C5-O6-C7-C8 158°; C10-C11-N12-C13 166°; C11-N12-C13-O14 -1°; hydrogen bond N24-H···O14 2.16 Å	0.89
4	C1-Si2-C5-O6 58°; Si2-C5-O6-C7 82°; C5-O6-C7-C8 100°; C10-C11-N12-C13 158°; C11-N12-C13-O14 -2°	2.53
5	C1-Si2-C5-O6 175°; Si2-C5-O6-C7 170°; C5-O6-C7-C8 122°; C10-C11-N12-C13 159°; C11-N12-C13-O14 -6°; O6 on C7 equatorial; N12 on C11 axial	4.28

## C[Si](C)(C)[C@]1(O[C@H]2CCC[C@@H](NC(=O)c3csnn3)C2)CCON1

conformer	shape	energy above the lowest (kcal/mol)
1	C1-Si2-C5-O6 60°; Si2-C5-O6-C7 80°; C5-O6-C7-C8 105°; C10-C11-N12-C13 -160°; C11-N12-C13-O14 2°; O6 on C7 equatorial; N12 on C11 equatorial	0.00
2	C1-Si2-C5-O6 177°; Si2-C5-O6-C7 80°; C5-O6-C7-C8 106°; C10-C11-N12-C13 -160°; C11-N12-C13-O14 2°; O6 on C7 equatorial; N12 on C11 equatorial	0.01
3	C1-Si2-C5-O6 -68°; Si2-C5-O6-C7 159°; C5-O6-C7-C8 83°; C10-C11-N12-C13 -79°; C11-N12-C13-O14 -2°; O6 on C7 equatorial; N12 on C11 equatorial	2.98
4	C1-Si2-C5-O6 -51°; Si2-C5-O6-C7 -38°; C5-O6-C7-C8 165°; C10-C11-N12-C13 -158°; C11-N12-C13-O14 2°; O6 on C7 equatorial; N12 on C11 equatorial	3.48
5	C1-Si2-C5-O6 49°; Si2-C5-O6-C7 39°; C5-O6-C7-C8 74°; C10-C11-N12-C13 -82°; C11-N12-C13-O14 -2°; O6 on C7 equatorial; N12 on C11 equatorial	3.98

## C[Si](C)(C)C1(OCc2cccnn2)CCCCCC1

conformer	shape	energy above the lowest (kcal/mol)
1	C1-Si2-C5-O6 -32°; Si2-C5-O6-C7 -67°; C5-O6-C7-C8 164°; O6-C7-C8-C9 -11°	0.00
2	C1-Si2-C5-O6 -152°; Si2-C5-O6-C7 -66°; C5-O6-C7-C8 -97°; O6-C7-C8-C9 -46°	0.51
3	C1-Si2-C5-O6 -51°; Si2-C5-O6-C7 -172°; C5-O6-C7-C8 92°; O6-C7-C8-C9 37°	0.71
4	C1-Si2-C5-O6 38°; Si2-C5-O6-C7 64°; C5-O6-C7-C8 171°; O6-C7-C8-C9 -8°	0.92
5	C1-Si2-C5-O6 64°; Si2-C5-O6-C7 84°; C5-O6-C7-C8 -150°; O6-C7-C8-C9 -5°	0.99

## C[Si](C)(C)[C@]1(Oc2[nH]ccc2C#N)CCC[C@@H](S(C)(=O)=O)SC1

conformer	shape	energy above the lowest (kcal/mol)
1	C1-Si2-C5-O6 67°; Si2-C5-O6-C7 -139°; C5-O6-C7-N8 -68°; C16-C17-S18-C19 -168°	0.00
2	C1-Si2-C5-O6 -79°; Si2-C5-O6-C7 -169°; C5-O6-C7-N8 -87°; C16-C17-S18-C19 -54°	1.41
3	C1-Si2-C5-O6 67°; Si2-C5-O6-C7 -46°; C5-O6-C7-N8 -67°; C16-C17-S18-C19 -179°	2.83
4	C1-Si2-C5-O6 61°; Si2-C5-O6-C7 -41°; C5-O6-C7-N8 107°; C16-C17-S18-C19 78°	2.95

## C[Si](C)(C)[C@]1(Oc2nccc3ccccc23)CS[C@H]2C[C@H]21

conformer	shape	energy above the lowest (kcal/mol)
1	C1-Si2-C5-O6 -17°; Si2-C5-O6-C7 -60°; C5-O6-C7-N8 0°	0.00
2	C1-Si2-C5-O6 128°; Si2-C5-O6-C7 65°; C5-O6-C7-N8 -4°	0.93